Isomers (computed, isolated molecules, 298.15 K):

**CH2N4O2S2 (±1.7 kJ/mol)**

isomer: enthalpy above the lowest of these (kJ/mol)
NS(=O)(=O)c1nnsn1: 0.0
NS(=O)(=O)c1nnns1: 44.4

**C14H15F3O (±1.2 kJ/mol)**

C=C[C@H](C[C@@H](C=C)c1ccccc1)OC(F)(F)F: 0.0
C=C[C@@H](C[C@@H](C=C)OC(F)(F)F)c1ccccc1: 1.2

**C7H10F3NO2S (±1 kJ/mol)**

O=[N+]([O-])[C@H]1CC[C@H](S)C[C@@H]1C(F)(F)F: 0.0
O=[N+]([O-])[C@H]1CC[C@@H](S)C[C@@H]1C(F)(F)F: 2.7
O=[N+]([O-])[C@H]1CC[C@H](S)C[C@H]1C(F)(F)F: 8.3
O=[N+]([O-])[C@H]1CC[C@@H](S)C[C@H]1C(F)(F)F: 8.8

**C7H7FO3S (±2 kJ/mol)**

O=C(OCF)OCc1cccs1: 0.0
COS(=O)(=O)c1cccc(F)c1: 53.2

**C11H11F (±0.9 kJ/mol)**

C=CCc1cccc(/C=C\F)c1: 0.0
C=CCc1cccc(/C=C/F)c1: 2.3

**C12H22O2S (±1 kJ/mol)**

CCO[C@H](COC)C[C@]1(C)S[C@@H]2CC[C@@H]21: 0.0
CCO[C@H](COC)C[C@]1(C)S[C@H]2CC[C@H]21: 0.3
CCO[C@H](COC)C[C@]1(C)S[C@@H]2CC[C@H]21: 148.3